# Geometry and vibrations (computed, isolated molecules, Å, at the energy minimum)

## C=Cc1c[nH]c(NC(C)=O)n1, C7H9N3O

20
C=Cc1c[nH]c(NC(C)=O)n1
H 1.954 -2.142 -3.501
C -0.846 1.966 2.582
H 0.768 1.024 3.547
N 0.218 0.315 1.050
C -0.747 1.276 1.308
H 2.201 -2.809 -1.875
C -1.546 1.446 0.207
O -0.386 -1.007 -2.806
H -1.372 0.393 -1.689
H -0.152 2.293 4.543
N -1.065 0.576 -0.747
C -0.030 1.749 3.618
H -2.385 2.090 0.023
C 1.456 -2.516 -2.611
N 0.731 -1.028 -0.835
H 1.480 -1.417 -0.291
H -1.643 2.695 2.663
C -0.019 -0.062 -0.177
C 0.514 -1.455 -2.112
H 0.870 -3.387 -2.898

Harmonic vibrations (cm^-1): 20, 64, 96, 128, 129, 213, 232, 355, 356, 380, 492, 527, 572, 588, 626, 674, 695, 698, 744, 779, 808, 928, 963, 996, 1011, 1023, 1035, 1061, 1066, 1112, 1227, 1259, 1322, 1329, 1382, 1409, 1440, 1466, 1480, 1506, 1548, 1577, 1647, 1694, 1737, 3062, 3148, 3152, 3157, 3169, 3256, 3283, 3611, 3653
Zero-point energy: 99.9 kcal/mol
Entropy at 298.15 K (vibrations below 60 cm^-1 counted as 60): 426.6 J/(mol K)
Rotational constants (GHz): 3.553, 0.557, 0.483

## C=Cc1c[nH]c(OC(C)=O)n1, C7H8N2O2

19
C=Cc1c[nH]c(OC(C)=O)n1
H -1.448 -0.410 3.708
H 0.611 1.252 2.738
O 0.396 -0.015 -1.556
O 2.083 1.495 -1.628
C 0.161 0.101 -0.216
C -2.513 -1.711 2.450
C -0.703 -0.225 1.692
C 0.271 0.723 1.868
H 2.147 0.954 -4.130
N -0.758 -0.608 0.360
H 0.406 0.569 -4.070
H -3.143 -2.092 3.240
H -2.653 -2.091 1.449
N 0.826 0.929 0.622
C 1.361 0.706 -2.180
H 1.583 -0.696 -3.756
C 1.383 0.367 -3.635
H 1.574 1.539 0.342
C -1.582 -0.787 2.702

Harmonic vibrations (cm^-1): 44, 68, 97, 119, 135, 221, 224, 350, 357, 391, 497, 576, 586, 594, 638, 687, 700, 738, 768, 779, 934, 935, 989, 1011, 1020, 1043, 1073, 1079, 1115, 1220, 1276, 1318, 1324, 1378, 1415, 1440, 1479, 1486, 1508, 1578, 1594, 1695, 1803, 3069, 3144, 3157, 3170, 3187, 3256, 3281, 3653
Zero-point energy: 91.8 kcal/mol
Entropy at 298.15 K (vibrations below 60 cm^-1 counted as 60): 424.0 J/(mol K)
Rotational constants (GHz): 3.495, 0.576, 0.496

## C=Cc1nc(C(=O)OC)c[nH]1, C7H8N2O2

19
C=Cc1nc(C(=O)OC)c[nH]1
C 1.117 2.681 -0.183
H -3.402 -2.224 -2.083
H 0.469 3.085 -0.948
C 0.941 -0.669 1.146
H 2.240 4.446 0.043
H -2.163 -3.446 -1.678
H 2.748 3.048 1.125
C 2.085 3.426 0.358
C -0.073 -0.640 0.223
O -1.861 -1.504 -1.010
C 0.821 1.303 0.162
O -0.864 -2.846 0.493
N -0.140 0.591 -0.384
C -0.956 -1.778 -0.067
C -2.733 -2.595 -1.315
H 2.278 0.889 1.651
H -3.290 -2.893 -0.431
H 1.282 -1.450 1.800
N 1.502 0.572 1.099

Harmonic vibrations (cm^-1): 56, 63, 111, 114, 158, 201, 226, 292, 326, 366, 447, 552, 569, 592, 645, 681, 770, 783, 820, 833, 915, 966, 1001, 1018, 1031, 1047, 1111, 1186, 1192, 1230, 1287, 1305, 1367, 1393, 1440, 1465, 1479, 1496, 1508, 1555, 1598, 1694, 1768, 3064, 3144, 3150, 3180, 3202, 3248, 3291, 3671
Zero-point energy: 92.4 kcal/mol
Entropy at 298.15 K (vibrations below 60 cm^-1 counted as 60): 425.6 J/(mol K)
Rotational constants (GHz): 3.382, 0.567, 0.487